## Bonds broken and formed (computed, isolated molecules, 298.15 K, bond dissociation enthalpies in kJ/mol, from a machine-learned potential, ±1.8 kJ/mol)

NC(CO)CS + N -> NC(N)CO + CS
Broken: C-C in NC(CO)CS 329.0, N-H in N 448.6
Formed: C-N in NC(N)CO 352.2, C-H in CS 396.7
ΔH = 777.6 - 748.9 = 28.7 kJ/mol